# Computed enthalpies of homolysis of NC(C=O)C(=O)OC[N+](=O)[O-] (isolated molecules, 298.15 K, some bonds left out, machine-learned potential, ±2 kJ/mol)

bond  radicals formed                                      enthalpy of homolysis (kJ/mol)
C-N   [NH2] (amino radical) + O=C[CH]C(=O)OC[N+](=O)[O-]   328
C-C   N[CH]C(=O)OC[N+](=O)[O-] + [CH]=O (formyl radical)   255
C-C   N[CH]C=O + O=[C]OC[N+](=O)[O-]                       293
C-O   NC([C]=O)C=O + [O]C[N+](=O)[O-]                      413
N-H   [NH]C(C=O)C(=O)OC[N+](=O)[O-] + [H] (hydrogen atom)  436
C-H   N[C](C=O)C(=O)OC[N+](=O)[O-] + [H] (hydrogen atom)   287
C-H   NC([C]=O)C(=O)OC[N+](=O)[O-] + [H] (hydrogen atom)   382
C-H   NC(C=O)C(=O)O[CH][N+](=O)[O-] + [H] (hydrogen atom)  420
C-N   [CH2]OC(=O)C(N)C=O + O=[N+][O-]                      245